## Computed deprotonation enthalpies (gas phase, 298.15 K, ±0.02 eV)

### CS(=O)(=O)CC=NCO

ion formed	atom	deprotonation enthalpy (eV)
CS(=O)(=O)[CH-]C=NCO	C	14.730
CS(=O)(=O)CC=NC[O-]	O	15.224
[CH2-]S(=O)(=O)CC=NCO	C	15.459

### CCCC(C)CC#N

ion formed	atom	deprotonation enthalpy (eV)
CCCC(C)[CH-]C#N	C	16.203

### CC=[O+][O-]

ion formed	atom	deprotonation enthalpy (eV)
[CH2-]C=[O+][O-]	C	14.812

### COC1COC1=O

ion formed	atom	deprotonation enthalpy (eV)
CO[C-]1COC1=O	C	16.068

### CC(C#N)CC1CO1

ion formed	atom	deprotonation enthalpy (eV)
C[C-](C#N)CC1CO1	C	16.096

### FC1CNCNC1

ion formed	atom	deprotonation enthalpy (eV)
FC1C[N-]CNC1	N	16.524